Reaction enthalpies from bond strengths (computed, isolated molecules, 298.15 K, bond dissociation enthalpies in kJ/mol, from a machine-learned potential, ±1.9 kJ/mol)

ethynylcyclopropane (C#CC1CC1) + chloromethane (CCl) -> propynylcyclopropane (CC#CC1CC1) + hydrogen chloride (Cl)
Broken: C-H in ethynylcyclopropane (C#CC1CC1) 548.5, C-Cl in chloromethane (CCl) 349.7
Formed: C-C in propynylcyclopropane (CC#CC1CC1) 514.6, H-Cl in hydrogen chloride (Cl) 431.1
ΔH = 898.2 - 945.7 = -47.5 kJ/mol

CCC(C)CC(C)C + water (O) -> methanol (CO) + CC(C)CC(C)C
Broken: C-C in CCC(C)CC(C)C 372.7, O-H in water (O) 496.4
Formed: C-O in methanol (CO) 384.1, C-H in CC(C)CC(C)C 425.8
ΔH = 869.1 - 809.9 = 59.2 kJ/mol